Computed isomers of C13H18ClN3O3 (gas phase, 298.15 K, from a machine-learned potential, ±0.3 kcal/mol)

{"isomer": "OCC[C@H]1C[C@H]2[C@@H](C[C@@H]1Cl)C[C@H]2Oc1nncnc1O", "relative_enthalpy_kcal_per_mol": 0.0}
{"isomer": "OCC[C@H]1C[C@H]2[C@H](C[C@@H]1Cl)C[C@@H]2Oc1nncnc1O", "relative_enthalpy_kcal_per_mol": 5.0}
{"isomer": "OCC[C@H]1C[C@H]2[C@H](C[C@H]1Cl)C[C@@H]2Oc1nncnc1O", "relative_enthalpy_kcal_per_mol": 5.8}
{"isomer": "OCC[C@H]1C[C@H]2[C@@H](C[C@H]2Oc2nncnc2O)C[C@H]1Cl", "relative_enthalpy_kcal_per_mol": 7.9}